Calculated vibrations (gas phase, harmonic):

**NS(=O)(=O)/C=C/C(=N\O)c1nsc(C#Cc2nnsn2)n1, C8H5N7O3S3**

Harmonic vibrations (cm^-1): 14, 15, 19, 27, 44, 66, 77, 109, 121, 159, 164, 186, 203, 220, 227, 264, 318, 339, 361, 382, 406, 439, 447, 454, 461, 497, 504, 529, 556, 562, 600, 607, 615, 634, 659, 737, 740, 756, 764, 827, 838, 851, 865, 877, 918, 941, 1005, 1006, 1026, 1086, 1159, 1187, 1201, 1224, 1242, 1315, 1323, 1337, 1388, 1415, 1444, 1512, 1532, 1588, 1628, 1669, 2304, 3217, 3229, 3545, 3664, 3836
Zero-point energy: 95.0 kcal/mol
Entropy at 298.15 K (vibrations below 60 cm^-1 counted as 60): 619.2 J/(mol K)
Rotational constants (GHz): 0.322, 0.099, 0.079

**NS(=O)(=O)/C=C\[C@@H]1CC[C@@H](Oc2ccnnc2)CC1, C12H17N3O3S**

Harmonic vibrations (cm^-1): 12, 26, 28, 47, 72, 106, 111, 143, 174, 201, 220, 245, 260, 322, 334, 364, 378, 397, 406, 441, 453, 476, 496, 534, 553, 578, 598, 624, 656, 667, 686, 720, 758, 760, 784, 836, 852, 860, 883, 901, 906, 916, 947, 975, 989, 995, 1009, 1034, 1038, 1056, 1064, 1066, 1094, 1109, 1139, 1145, 1159, 1178, 1183, 1201, 1207, 1264, 1305, 1315, 1321, 1327, 1343, 1366, 1368, 1374, 1389, 1396, 1398, 1405, 1411, 1427, 1482, 1490, 1496, 1501, 1504, 1592, 1596, 1623, 1669, 3038, 3040, 3046, 3053, 3056, 3088, 3089, 3095, 3096, 3106, 3150, 3192, 3211, 3215, 3218, 3540, 3653
Zero-point energy: 183.9 kcal/mol
Entropy at 298.15 K (vibrations below 60 cm^-1 counted as 60): 565.2 J/(mol K)
Rotational constants (GHz): 1.221, 0.121, 0.120

**NS(=O)(=O)/C=C\[C@H]1Cc2nccnc2N1, C8H10N4O2S**

Harmonic vibrations (cm^-1): 29, 55, 101, 123, 164, 196, 212, 267, 298, 348, 382, 426, 451, 463, 476, 509, 527, 569, 601, 616, 632, 645, 701, 715, 776, 788, 826, 835, 855, 898, 902, 936, 974, 977, 1009, 1042, 1075, 1099, 1112, 1156, 1191, 1198, 1210, 1230, 1256, 1303, 1317, 1342, 1374, 1389, 1412, 1431, 1470, 1483, 1490, 1593, 1625, 1636, 1680, 2994, 3039, 3126, 3142, 3190, 3198, 3210, 3492, 3538, 3630
Zero-point energy: 120.0 kcal/mol
Entropy at 298.15 K (vibrations below 60 cm^-1 counted as 60): 465.8 J/(mol K)
Rotational constants (GHz): 1.457, 0.303, 0.267

**NS(=O)(=O)/C=C\c1ccc2ncc(Cl)nc2c1, C10H8ClN3O2S**

Harmonic vibrations (cm^-1): 20, 62, 77, 89, 122, 143, 212, 217, 274, 282, 289, 328, 375, 414, 432, 458, 464, 480, 492, 502, 540, 570, 601, 617, 640, 667, 700, 716, 740, 789, 802, 822, 877, 906, 921, 940, 964, 978, 985, 1018, 1087, 1116, 1154, 1166, 1198, 1217, 1244, 1278, 1306, 1360, 1384, 1408, 1422, 1432, 1462, 1538, 1592, 1592, 1603, 1648, 1674, 3152, 3192, 3192, 3199, 3200, 3212, 3532, 3654
Zero-point energy: 109.7 kcal/mol
Entropy at 298.15 K (vibrations below 60 cm^-1 counted as 60): 504.4 J/(mol K)
Rotational constants (GHz): 1.231, 0.157, 0.150

**NS(=O)(=O)/C=C\c1ccnc(C(F)(F)F)n1, C7H6F3N3O2S**

Harmonic vibrations (cm^-1): 18, 31, 60, 91, 130, 136, 177, 211, 261, 294, 316, 351, 365, 404, 418, 454, 478, 490, 525, 535, 562, 589, 618, 648, 699, 708, 757, 759, 812, 824, 878, 904, 944, 982, 1012, 1014, 1100, 1120, 1167, 1187, 1202, 1211, 1230, 1249, 1254, 1356, 1390, 1428, 1468, 1489, 1587, 1597, 1626, 1676, 3164, 3192, 3202, 3216, 3496, 3644
Zero-point energy: 89.6 kcal/mol
Entropy at 298.15 K (vibrations below 60 cm^-1 counted as 60): 496.9 J/(mol K)
Rotational constants (GHz): 0.791, 0.356, 0.278

**NS(=O)(=O)/C=C/c1cnnnc1/C=N/c1cccc2ncccc12, C15H12N6O2S**

Harmonic vibrations (cm^-1): 27, 33, 51, 59, 68, 76, 96, 121, 149, 168, 178, 192, 210, 237, 246, 281, 309, 329, 372, 401, 415, 433, 442, 475, 491, 491, 508, 518, 528, 560, 568, 587, 595, 599, 658, 671, 677, 759, 762, 795, 805, 820, 828, 831, 847, 854, 903, 918, 927, 943, 966, 973, 983, 990, 995, 996, 1023, 1026, 1070, 1090, 1090, 1105, 1152, 1174, 1176, 1205, 1223, 1249, 1262, 1265, 1278, 1317, 1330, 1343, 1355, 1405, 1406, 1410, 1432, 1439, 1500, 1535, 1557, 1587, 1590, 1611, 1631, 1656, 1674, 1680, 3082, 3166, 3184, 3185, 3188, 3200, 3202, 3215, 3217, 3221, 3534, 3655
Zero-point energy: 163.8 kcal/mol
Entropy at 298.15 K (vibrations below 60 cm^-1 counted as 60): 614.0 J/(mol K)
Rotational constants (GHz): 0.272, 0.180, 0.115